Bond strengths (calculated, gas phase, 298.15 K, some bonds left out, ±1.8 kJ/mol)

O=C(Br)C1CC1:

| bond | radicals formed | bond dissociation enthalpy (kJ/mol) |
| --- | --- | --- |
| C-Br | O=[C]C1CC1 + [Br] (bromine atom) | 291.2 |
| C-H | O=C(Br)[C]1CC1 + [H] (hydrogen atom) | 446.4 |
| C-H | O=C(Br)C1[CH]C1 + [H] (hydrogen atom) | 459.3 |

O=C(C(F)F)C1CC1:

| bond | radicals formed | bond dissociation enthalpy (kJ/mol) |
| --- | --- | --- |
| C-C | O=[C]C1CC1 + F[CH]F | 347.8 |
| C-F | O=C([CH]F)C1CC1 + [F] (fluorine atom) | 453.0 |
| C-C | O=[C]C(F)F + [CH]1CC1 | 416.0 |
| C-H | O=C([C](F)F)C1CC1 + [H] (hydrogen atom) | 395.5 |
| C-H | O=C([C]1CC1)C(F)F + [H] (hydrogen atom) | 438.8 |
| C-H | O=C(C(F)F)C1[CH]C1 + [H] (hydrogen atom) | 459.2 |